## Enthalpies of isomers, computed (isolated molecules, 298.15 K)

### C9H14O2 (±0.2 kcal/mol)

{"isomer": "C=CC[C@@H]1CC[C@H]1OC(C)=O", "enthalpy_above_the_lowest_of_these_kcal_per_mol": 0.0}
{"isomer": "C=CC[C@@H]1CC[C@@H]1OC(C)=O", "enthalpy_above_the_lowest_of_these_kcal_per_mol": 0.5}

### C8H13BO2 (±0.2 kcal/mol)

{"isomer": "C=C[C@@H]1C=CCC[C@H]1B(O)O", "enthalpy_above_the_lowest_of_these_kcal_per_mol": 0.0}
{"isomer": "C=C[C@@H]1C=CCC[C@@H]1B(O)O", "enthalpy_above_the_lowest_of_these_kcal_per_mol": 1.5}

### C8H12O2S (±0.5 kcal/mol)

{"isomer": "CS(=O)(=O)C1=C[C@@H]2CC[C@H]1C2", "enthalpy_above_the_lowest_of_these_kcal_per_mol": 0.0}
{"isomer": "COC(=O)/C(=C/SC)C1CC1", "enthalpy_above_the_lowest_of_these_kcal_per_mol": 4.8}
{"isomer": "O=S1(=O)CCC=C1C1CCC1", "enthalpy_above_the_lowest_of_these_kcal_per_mol": 11.1}